Calculated conformers (isolated molecules, atoms numbered as in the SMILES, hydrogens last, from a machine-learned potential, ±0.1 kcal/mol)

**C#C[C@@H](O)CC(=O)CC=O**

conformer  shape                                                                                                                        ΔE (kcal/mol)
1          C2-C3-O4-H13 -173°; C2-C3-C5-C6 177°; C3-C5-C6-O7 8°; C5-C6-C8-C9 77°; C6-C8-C9-O10 -3°; hydrogen bond O4-H···O7 2.10 Å      0.00
2          C2-C3-O4-H13 71°; C2-C3-C5-C6 -61°; C3-C5-C6-O7 -38°; C5-C6-C8-C9 59°; C6-C8-C9-O10 0°; hydrogen bond O4-H···O7 2.02 Å       0.20
3          C2-C3-O4-H13 35°; C2-C3-C5-C6 -55°; C3-C5-C6-O7 117°; C5-C6-C8-C9 104°; C6-C8-C9-O10 -103°; hydrogen bond O4-H···O10 1.97 Å  0.39
4          C2-C3-O4-H13 62°; C2-C3-C5-C6 -64°; C3-C5-C6-O7 -18°; C5-C6-C8-C9 169°; C6-C8-C9-O10 132°; hydrogen bond O4-H···O7 2.07 Å    0.47
5          C2-C3-O4-H13 -171°; C2-C3-C5-C6 178°; C3-C5-C6-O7 1°; C5-C6-C8-C9 168°; C6-C8-C9-O10 -129°; hydrogen bond O4-H···O7 2.15 Å   0.60

**C#C[C@@H](O)CC(=O)CCC#N**

conformer  shape                                                                                                                        ΔE (kcal/mol)
1          C2-C3-O4-H14 64°; C2-C3-C5-C6 -63°; C3-C5-C6-O7 -23°; C5-C6-C8-C9 175°; C6-C8-C9-C10 -180°; hydrogen bond O4-H···O7 2.06 Å   0.00
2          C2-C3-O4-H14 -171°; C2-C3-C5-C6 177°; C3-C5-C6-O7 4°; C5-C6-C8-C9 -179°; C6-C8-C9-C10 -179°; hydrogen bond O4-H···O7 2.14 Å  0.35
3          C2-C3-O4-H14 -53°; C2-C3-C5-C6 178°; C3-C5-C6-O7 -70°; C5-C6-C8-C9 -176°; C6-C8-C9-C10 -179°                                 0.63
4          C2-C3-O4-H14 -173°; C2-C3-C5-C6 175°; C3-C5-C6-O7 7°; C5-C6-C8-C9 -167°; C6-C8-C9-C10 70°; hydrogen bond O4-H···O7 2.13 Å    0.99
5          C2-C3-O4-H14 -49°; C2-C3-C5-C6 70°; C3-C5-C6-O7 18°; C5-C6-C8-C9 -173°; C6-C8-C9-C10 180°                                    1.59

**C#C[C@@H](O)CC(=O)CCl**

conformer  shape                                                                                                    ΔE (kcal/mol)
1          C2-C3-O4-H12 -169°; C2-C3-C5-C6 179°; C3-C5-C6-O7 -4°; C5-C6-C8-Cl9 32°; hydrogen bond O4-H···O7 2.18 Å  0.00
2          C2-C3-O4-H12 63°; C2-C3-C5-C6 -64°; C3-C5-C6-O7 -20°; C5-C6-C8-Cl9 -63°; hydrogen bond O4-H···O7 2.08 Å  0.17
3          C2-C3-O4-H12 -54°; C2-C3-C5-C6 179°; C3-C5-C6-O7 -69°; C5-C6-C8-Cl9 61°                                  0.48
4          C2-C3-O4-H12 66°; C2-C3-C5-C6 -62°; C3-C5-C6-O7 -27°; C5-C6-C8-Cl9 172°; hydrogen bond O4-H···O7 2.06 Å  0.58
5          C2-C3-O4-H12 50°; C2-C3-C5-C6 -173°; C3-C5-C6-O7 131°; C5-C6-C8-Cl9 -49°                                 0.81

**C#C[C@@H](O)CC(=O)CNC(C)=O**

conformer  shape                                                                                                                        ΔE (kcal/mol)
1          C2-C3-O4-H15 66°; C2-C3-C5-C6 -62°; C3-C5-C6-O7 -27°; C5-C6-C8-N9 174°; C6-C8-N9-C10 -176°; hydrogen bond O4-H···O7 2.06 Å   0.00
2          C2-C3-O4-H15 72°; C2-C3-C5-C6 -177°; C3-C5-C6-O7 -86°; C5-C6-C8-N9 45°; C6-C8-N9-C10 -92°; hydrogen bond O4-H···O12 1.89 Å   0.20
3          C2-C3-O4-H15 -171°; C2-C3-C5-C6 177°; C3-C5-C6-O7 4°; C5-C6-C8-N9 -179°; C6-C8-N9-C10 -175°; hydrogen bond O4-H···O7 2.15 Å  0.46
4          C2-C3-O4-H15 -170°; C2-C3-C5-C6 179°; C3-C5-C6-O7 -3°; C5-C6-C8-N9 153°; C6-C8-N9-C10 -65°; hydrogen bond O4-H···O7 2.15 Å   1.13
5          C2-C3-O4-H15 -176°; C2-C3-C5-C6 175°; C3-C5-C6-O7 12°; C5-C6-C8-N9 -166°; C6-C8-N9-C10 75°; hydrogen bond O4-H···O7 2.09 Å   1.47